Isomers of C8H9NO3S, computed (isolated molecules, 298.15 K, ±0.2 kcal/mol)

{"isomer": "CS(=O)(=O)c1cccc(/C=N/O)c1", "relative_enthalpy_kcal_per_mol": 0.0}
{"isomer": "CS(=O)(=O)c1cccc(/C=N\\O)c1", "relative_enthalpy_kcal_per_mol": 2.2}